**Computed enthalpies of isomers (isolated molecules, 298.15 K)**

**C12H22N2OS (±0.03 eV)**

{"isomer": "C=C(C(N)=O)C(C)(C)N(C)[C@H]1CCCCS1", "enthalpy_above_the_lowest_of_these_ev": 0.047}
{"isomer": "C[C@H](C1CCCCC1)[C@H]1N[C@@H]2OCN[C@@H]2S1", "enthalpy_above_the_lowest_of_these_ev": 0.000}

**C5H6F2O (±0.008 eV)**

{"isomer": "C=CO[C@H](F)/C=C\\F", "enthalpy_above_the_lowest_of_these_ev": 0.010}
{"isomer": "C=CO[C@H](F)/C=C/F", "enthalpy_above_the_lowest_of_these_ev": 0.000}

**C16H19NO (±0.012 eV)**

{"isomer": "Cc1ccc(/C=N\\O)c(C#CC2CCCCC2)c1", "enthalpy_above_the_lowest_of_these_ev": 0.103}
{"isomer": "Cc1ccc(/C=N/O)c(C#CC2CCCCC2)c1", "enthalpy_above_the_lowest_of_these_ev": 0.000}

**C5H11NOS (±0.008 eV)**

{"isomer": "CO/C(C)=N\\CSC", "enthalpy_above_the_lowest_of_these_ev": 0.211}
{"isomer": "CO/C(C)=N/CSC", "enthalpy_above_the_lowest_of_these_ev": 0.000}

**C8H13NO (±0.009 eV)**

{"isomer": "C=CCN/C=C/CC(C)=O", "enthalpy_above_the_lowest_of_these_ev": 0.074}
{"isomer": "C=CCN/C=C\\CC(C)=O", "enthalpy_above_the_lowest_of_these_ev": 0.000}

**C15H19N (±0.011 eV)**

{"isomer": "CC[C@H](C)[C@@H](N)c1ccc2ccccc2c1", "enthalpy_above_the_lowest_of_these_ev": 0.008}
{"isomer": "CC[C@H](C)[C@H](N)c1ccc2ccccc2c1", "enthalpy_above_the_lowest_of_these_ev": 0.000}

**C6H10O3S (±0.009 eV)**

{"isomer": "C=C(/C=C\\S(C)(=O)=O)OC", "enthalpy_above_the_lowest_of_these_ev": 0.276}
{"isomer": "C=C(/C=C/S(C)(=O)=O)OC", "enthalpy_above_the_lowest_of_these_ev": 0.000}

**C4H9BO2S (±0.016 eV)**

{"isomer": "C[S@](=O)CB[C@@H]1CO1", "enthalpy_above_the_lowest_of_these_ev": 4.881}
{"isomer": "C=CBCS(C)(=O)=O", "enthalpy_above_the_lowest_of_these_ev": 3.599}
{"isomer": "CSBCCC(=O)O", "enthalpy_above_the_lowest_of_these_ev": 1.372}
{"isomer": "OB(O)[C@H]1CC[C@@H]1S", "enthalpy_above_the_lowest_of_these_ev": 0.000}